**Computed isomers of C15H23N5S (gas phase, 298.15 K, from a machine-learned potential, ±0.013 eV)**

isomer	ΔH relative to the lowest isomer listed (eV)
CC(C)[C@H]1C[C@@H](NCc2cnc3nc[nH]c3n2)[C@H](C)CS1	0.001
CC(C)[C@H]1C[C@@H](NCc2cnc3nc[nH]c3n2)[C@@H](C)CS1	0.000
CC(C)[C@H]1C[C@H](NCc2cnc3nc[nH]c3n2)[C@H](C)CS1	0.045
CC(C)[C@H]1C[C@H](NCc2cnc3nc[nH]c3n2)[C@@H](C)CS1	0.057